Conformers (computed, gas phase, atoms numbered as in the SMILES, hydrogens last, ±0.4 kJ/mol)

**COS(=O)(=O)OCc1ccncc1**

conformer: shape | energy above the lowest (kJ/mol)
1: C1-O2-S3-O4 -44°; O2-S3-O6-C7 73°; S3-O6-C7-C8 -89°; O6-C7-C8-C9 -74° | 0.00
2: C1-O2-S3-O4 175°; O2-S3-O6-C7 -71°; S3-O6-C7-C8 -178°; O6-C7-C8-C9 -153° | 2.85
3: C1-O2-S3-O4 70°; O2-S3-O6-C7 86°; S3-O6-C7-C8 -73°; O6-C7-C8-C9 -68° | 7.77
4: C1-O2-S3-O4 174°; O2-S3-O6-C7 174°; S3-O6-C7-C8 178°; O6-C7-C8-C9 159° | 8.25

**COc1ccc(COS(=O)(=O)OC)cc1**

1: C1-O2-C3-C4 -1°; C5-C6-C7-O8 -104°; C6-C7-O8-S9 88°; C7-O8-S9-O10 173°; O8-S9-O12-C13 -66° | 0.00
2: C1-O2-C3-C4 180°; C5-C6-C7-O8 -102°; C6-C7-O8-S9 92°; C7-O8-S9-O10 42°; O8-S9-O12-C13 -66° | 0.50
3: C1-O2-C3-C4 0°; C5-C6-C7-O8 99°; C6-C7-O8-S9 -174°; C7-O8-S9-O10 -39°; O8-S9-O12-C13 70° | 5.11
4: C1-O2-C3-C4 -178°; C5-C6-C7-O8 -71°; C6-C7-O8-S9 -71°; C7-O8-S9-O10 -161°; O8-S9-O12-C13 -178° | 9.28

**C=C(C)COS(C)(=O)=O**

1: C1-C2-C4-O5 126°; C2-C4-O5-S6 -70°; C4-O5-S6-C7 -154° | 0.00
2: C1-C2-C4-O5 -122°; C2-C4-O5-S6 -168°; C4-O5-S6-C7 -180° | 0.17
3: C1-C2-C4-O5 -121°; C2-C4-O5-S6 -174°; C4-O5-S6-C7 -177° | 0.23
4: C1-C2-C4-O5 -123°; C2-C4-O5-S6 -166°; C4-O5-S6-C7 -84° | 0.75
5: C1-C2-C4-O5 0°; C2-C4-O5-S6 -180°; C4-O5-S6-C7 -180° | 1.74

**C=CCOS(C)(=O)=O**

1: C1-C2-C3-O4 -122°; C2-C3-O4-S5 -178°; C3-O4-S5-C6 -179° | 0.00
2: C1-C2-C3-O4 -1°; C2-C3-O4-S5 -180°; C3-O4-S5-C6 180° | 0.80
3: C1-C2-C3-O4 -119°; C2-C3-O4-S5 -99°; C3-O4-S5-C6 173° | 0.99
4: C1-C2-C3-O4 1°; C2-C3-O4-S5 -179°; C3-O4-S5-C6 -86° | 1.72
5: C1-C2-C3-O4 122°; C2-C3-O4-S5 -70°; C3-O4-S5-C6 -153° | 1.76

**CC(=O)OCOS(C)(=O)=O**

1: C1-C2-O4-C5 172°; C2-O4-C5-O6 -77°; O4-C5-O6-S7 -66°; C5-O6-S7-C8 -152° | 0.00
2: C1-C2-O4-C5 173°; C2-O4-C5-O6 -78°; O4-C5-O6-S7 -68°; C5-O6-S7-C8 -150° | 0.06
3: C1-C2-O4-C5 177°; C2-O4-C5-O6 -178°; O4-C5-O6-S7 75°; C5-O6-S7-C8 138° | 8.31
4: C1-C2-O4-C5 180°; C2-O4-C5-O6 -82°; O4-C5-O6-S7 -173°; C5-O6-S7-C8 -161° | 9.68
5: C1-C2-O4-C5 -177°; C2-O4-C5-O6 177°; O4-C5-O6-S7 -95°; C5-O6-S7-C8 168° | 11.46

**COC(=O)COS(C)(=O)=O**

1: C1-O2-C3-O4 -1°; O2-C3-C5-O6 180°; C3-C5-O6-S7 81°; C5-O6-S7-C8 -115° | 0.00
2: C1-O2-C3-O4 -3°; O2-C3-C5-O6 -11°; C3-C5-O6-S7 -78°; C5-O6-S7-C8 126° | 8.95
3: C1-O2-C3-O4 0°; O2-C3-C5-O6 -179°; C3-C5-O6-S7 -180°; C5-O6-S7-C8 180° | 10.53
4: C1-O2-C3-O4 0°; O2-C3-C5-O6 -15°; C3-C5-O6-S7 171°; C5-O6-S7-C8 -179° | 14.08